A molecule relaxed and distorted, computed positions (Å). Atoms in the order of the SMILES, hydrogens last

C#C[C@H]1CC[C@@H](C=C)CC1:

0.727 eV higher:
C1: at (-1.150, 3.834, 0.598)
C2: at (-0.672, 2.801, 0.030)
C3: at (-0.237, 1.632, -0.506)
C4: at (0.996, 1.100, 0.245)
C5: at (1.520, -0.229, -0.323)
C6: at (0.398, -1.263, -0.373)
C7: at (0.101, -1.826, 0.955)
C8: at (0.293, -3.063, 1.355)
C9: at (-0.789, -0.785, -1.136)
C10: at (-1.335, 0.522, -0.581)
H11: at (-1.490, 4.765, 0.977)
H12: at (0.114, 1.827, -1.556)
H13: at (1.818, 1.824, 0.250)
H14: at (0.743, 0.959, 1.324)
H15: at (2.395, -0.584, 0.220)
H16: at (1.867, -0.074, -1.336)
H17: at (0.842, -2.165, -0.967)
H18: at (-0.286, -1.081, 1.700)
H19: at (0.038, -3.397, 2.378)
H20: at (0.671, -3.828, 0.698)
H21: at (-1.544, -1.582, -1.123)
H22: at (-0.520, -0.621, -2.176)
H23: at (-2.174, 0.859, -1.111)
H24: at (-1.655, 0.332, 0.453)

Relaxed:
C1: at (-1.121, 3.865, 0.534)
C2: at (-0.708, 2.846, 0.039)
C3: at (-0.213, 1.590, -0.523)
C4: at (1.015, 1.086, 0.245)
C5: at (1.527, -0.223, -0.345)
C6: at (0.450, -1.317, -0.384)
C7: at (0.111, -1.817, 0.990)
C8: at (0.286, -3.078, 1.383)
C9: at (-0.789, -0.788, -1.121)
C10: at (-1.310, 0.519, -0.534)
H11: at (-1.484, 4.765, 0.965)
H12: at (0.090, 1.778, -1.559)
H13: at (1.799, 1.844, 0.219)
H14: at (0.739, 0.955, 1.294)
H15: at (2.390, -0.576, 0.220)
H16: at (1.867, -0.038, -1.369)
H17: at (0.846, -2.166, -0.947)
H18: at (-0.299, -1.104, 1.696)
H19: at (0.029, -3.400, 2.382)
H20: at (0.693, -3.823, 0.711)
H21: at (-1.575, -1.544, -1.109)
H22: at (-0.520, -0.622, -2.169)
H23: at (-2.165, 0.876, -1.109)
H24: at (-1.659, 0.369, 0.489)